Computed bond strengths (gas phase, 298.15 K, some bonds left out, machine-learned potential, ±0.02 eV)

C#CC(N)C(=O)OCCN:

bond,radicals formed,bond dissociation enthalpy (eV)
C-N,C#C[CH]C(=O)OCCN + amino radical ([NH2]),3.094
C-H,C#C[C](N)C(=O)OCCN + hydrogen atom ([H]),3.105
C-C,C#C[CH]N + NCCO[C]=O,3.150
C-C,C#CC(N)C(=O)O[CH2] + [CH2]N,3.635
C-N,C#CC(N)C(=O)OC[CH2] + amino radical ([NH2]),3.792
C-H,C#CC(N)C(=O)OC[CH]N + hydrogen atom ([H]),3.976
C-H,C#CC(N)C(=O)O[CH]CN + hydrogen atom ([H]),4.345
C-O,C#CC(N)[C]=O + NCC[O],4.346
N-H,C#CC(N)C(=O)OCC[NH] + hydrogen atom ([H]),4.376
C-C,[C]#C + N[CH]C(=O)OCCN,4.438
N-H,C#CC([NH])C(=O)OCCN + hydrogen atom ([H]),4.463
C-H,[C]#CC(N)C(=O)OCCN + hydrogen atom ([H]),5.763

CC1CC(=O)N(C(C)C)C1:

bond,radicals formed,bond dissociation enthalpy (eV)
C-C,C[CH]N1CC(C)CC1=O + methyl radical ([CH3]),3.595
C-C,methyl radical ([CH3]) + CC(C)N1C[CH]CC1=O,3.820
C-H,CC1[CH]N(C(C)C)C(=O)C1 + hydrogen atom ([H]),4.007
C-N,CC1C[N]C(=O)C1 + isopropyl radical (C[CH]C),4.085
C-H,C[C](C)N1CC(C)CC1=O + hydrogen atom ([H]),4.108
C-H,CC1[CH]C(=O)N(C(C)C)C1 + hydrogen atom ([H]),4.150
C-H,C[C]1CC(=O)N(C(C)C)C1 + hydrogen atom ([H]),4.172
C-H,[CH2]C1CC(=O)N(C(C)C)C1 + hydrogen atom ([H]),4.410
C-H,[CH2]C(C)N1CC(C)CC1=O + hydrogen atom ([H]),4.423

NC(Cc1cccs1)c1ccc(Cl)cc1:

bond,radicals formed,bond dissociation enthalpy (eV)
C-C,N[CH]c1ccc(Cl)cc1 + [CH2]c1cccs1,2.522
C-N,amino radical ([NH2]) + Clc1ccc([CH]Cc2cccs2)cc1,3.329
C-H,N[C](Cc1cccs1)c1ccc(Cl)cc1 + hydrogen atom ([H]),3.549
C-H,NC([CH]c1cccs1)c1ccc(Cl)cc1 + hydrogen atom ([H]),3.814
C-Cl,NC(Cc1cccs1)c1cc[c]cc1 + chlorine atom ([Cl]),4.214
C-C,N[CH]Cc1cccs1 + Clc1cc[c]cc1,4.218
N-H,[NH]C(Cc1cccs1)c1ccc(Cl)cc1 + hydrogen atom ([H]),4.411
C-C,[CH2]C(N)c1ccc(Cl)cc1 + [c]1cccs1,4.782
C-H,NC(Cc1cccs1)c1[c]cc(Cl)cc1 + hydrogen atom ([H]),4.927
C-H,NC(Cc1cccs1)c1c[c]c(Cl)cc1 + hydrogen atom ([H]),4.947
C-H,NC(Cc1c[c]cs1)c1ccc(Cl)cc1 + hydrogen atom ([H]),5.002
C-H,NC(Cc1[c]ccs1)c1ccc(Cl)cc1 + hydrogen atom ([H]),5.012
C-H,NC(Cc1cc[c]s1)c1ccc(Cl)cc1 + hydrogen atom ([H]),5.099